Bond lengths and angles (computed, isolated molecules, atoms numbered as in the SMILES, hydrogens last):

CN[C@]1(/N=C\CNc2cnnnc2)CC[C@]2(C(F)F)OCC[C@H]2C1

bond: length (Å)
C1-N2: 1.458
N2-C3: 1.463
C3-N4: 1.472
N4=C5: 1.267
C5-C6: 1.511
C6-N7: 1.449
N7-C8: 1.366
C8:C9: 1.391
C9:N10: 1.335
N10:N11: 1.316
N11:N12: 1.331
N12:C13: 1.323
C3-C14: 1.541
C14-C15: 1.540
C15-C16: 1.523
C16-C17: 1.532
C17-F18: 1.369
C17-F19: 1.357
C16-O20: 1.421
O20-C21: 1.450
C21-C22: 1.541
C22-C23: 1.521
C23-C24: 1.516
C24-C3: 1.544
C13:C8: 1.397
C23-C16: 1.523

angle: value (degrees)
C1-N2-C3: 114.9
N2-C3-N4: 107.4
N2-C3-C14: 106.0
N2-C3-C24: 108.7
N4-C3-C14: 109.4
N4-C3-C24: 113.5
C14-C3-C24: 111.4
C3-N4-C5: 126.2
N4-C5-C6: 131.4
C5-C6-N7: 108.7
C6-N7-C8: 120.9
N7-C8-C9: 124.3
N7-C8-C13: 122.0
C9-C8-C13: 113.6

CCO[C@H](C)Oc1nnc2cc(C(=O)Nc3nncs3)ccc2n1

bond: length (Å)
C1-C2: 1.514
C2-O3: 1.430
O3-C4: 1.374
C4-C5: 1.503
C4-O6: 1.459
O6-C7: 1.322
C7:N8: 1.383
N8:N9: 1.285
N9:C10: 1.369
C10:C11: 1.409
C11:C12: 1.374
C12-C13: 1.490
C13=O14: 1.218
C13-N15: 1.368
N15-C16: 1.381
C16:N17: 1.301
N17:N18: 1.370
N18:C19: 1.297
C19:S20: 1.724
C12:C21: 1.420
C21:C22: 1.369
C22:C23: 1.412
C23:N24: 1.358
N24:C7: 1.307
C23:C10: 1.403
S20:C16: 1.721

angle: value (degrees)
C1-C2-O3: 112.1
C2-O3-C4: 114.3
O3-C4-C5: 109.1
O3-C4-O6: 106.3
C5-C4-O6: 109.7
C4-O6-C7: 117.9
O6-C7-N8: 111.0
O6-C7-N24: 121.7
N8-C7-N24: 127.3
C7-N8-N9: 118.1
N8-N9-C10: 119.2
N9-C10-C11: 118.3
N9-C10-C23: 120.8
C11-C10-C23: 120.9

CCCC([SiH3])(OC)OC

bond: length (Å)
C1-C2: 1.522
C2-C3: 1.523
C3-C4: 1.523
C4-Si5: 1.921
C4-O6: 1.422
O6-C7: 1.421
C4-O8: 1.414
O8-C9: 1.415

angle: value (degrees)
C1-C2-C3: 111.5
C2-C3-C4: 114.0
C3-C4-Si5: 112.2
C3-C4-O6: 112.1
C3-C4-O8: 105.2
Si5-C4-O6: 101.8
Si5-C4-O8: 114.8
O6-C4-O8: 111.0
C4-O6-C7: 115.5
C4-O8-C9: 114.4

C#C[C@H](C=C)O/C=C/CC(C)=O

bond: length (Å)
C1#C2: 1.204
C2-C3: 1.466
C3-C4: 1.502
C4=C5: 1.329
C3-O6: 1.427
O6-C7: 1.360
C7=C8: 1.333
C8-C9: 1.492
C9-C10: 1.519
C10-C11: 1.507
C10=O12: 1.210

angle: value (degrees)
C1-C2-C3: 179.6
C2-C3-C4: 113.6
C2-C3-O6: 111.6
C4-C3-O6: 106.1
C3-C4-C5: 125.2
C3-O6-C7: 116.7
O6-C7-C8: 128.2
C7-C8-C9: 121.2
C8-C9-C10: 113.4
C9-C10-C11: 115.9
C9-C10-O12: 122.1
C11-C10-O12: 122.1